## Computed electron affinities of radicals (gas phase, 298.15 K, ±0.5 kcal/mol)

radical,anion,electron affinity (kcal/mol)
[CH2]C(=O)c1cc(N)ccn1,[CH2-]C(=O)c1cc(N)ccn1,44.6
CC(=O)c1cc([NH])ccn1,CC(=O)c1cc([NH-])ccn1,59.1
[CH2]C(=O)c1cc(S(C)(=O)=O)ccn1,[CH2-]C(=O)c1cc(S(C)(=O)=O)ccn1,56.4
[CH2]S(=O)(=O)c1ccnc(C(C)=O)c1,[CH2-]S(=O)(=O)c1ccnc(C(C)=O)c1,65.1
[CH2]C(=O)c1ccnc(-c2ccccc2)c1,[CH2-]C(=O)c1ccnc(-c2ccccc2)c1,56.3
[CH2]C(=O)c1ccnc(Br)c1,[CH2-]C(=O)c1ccnc(Br)c1,60.0
[CH2]C(=O)c1ccnc(C#N)c1,[CH2-]C(=O)c1ccnc(C#N)c1,64.6
[CH2]C(=O)c1ccnc(C(=O)O)c1,[CH2-]C(=O)c1ccnc(C(=O)O)c1,63.0
CC(=O)c1ccnc(C([O])=O)c1,CC(=O)c1ccnc(C(=O)[O-])c1,87.8